## Conformers of CN(O)[C@@H]1[C@@H](CCCCO)[C@@H](/C=N/O)[C@H]1/C(=N\O)C(F)(F)F (computed, gas phase, atoms numbered as in the SMILES, hydrogens last, ±0.4 kJ/mol)

conformer  shape                                                                                                                         ΔE (kJ/mol)
1          C1-N2-O3-H26 -116°; C1-N2-C4-C5 -68°; C4-C5-C6-C7 174°; C5-C6-C7-C8 -175°; C6-C7-C8-C9 -179°                                  0.0
2          C1-N2-O3-H26 123°; C1-N2-C4-C5 41°; C4-C5-C6-C7 166°; C5-C6-C7-C8 -164°; C6-C7-C8-C9 65°; hydrogen bond O10-H···O14 2.08 Å    1.7
3          C1-N2-O3-H26 114°; C1-N2-C4-C5 -75°; C4-C5-C6-C7 -179°; C5-C6-C7-C8 -174°; C6-C7-C8-C9 91°; hydrogen bond O10-H···N13 1.88 Å  2.4
4          C1-N2-O3-H26 119°; C1-N2-C4-C5 175°; C4-C5-C6-C7 -154°; C5-C6-C7-C8 -61°; C6-C7-C8-C9 -85°; hydrogen bond O10-H···N13 2.12 Å  2.4
5          C1-N2-O3-H26 142°; C1-N2-C4-C5 174°; C4-C5-C6-C7 -166°; C5-C6-C7-C8 90°; C6-C7-C8-C9 -63°; hydrogen bond O3-H···O10 1.94 Å    2.7